Computed positions (Å) and forces (eV/Å, ±0.009), a distorted molecule. Atoms in the order of the SMILES, hydrogens last

O=C1OC[C@H]([SiH3])[C@H]1B(O)O

Energy above the relaxed shape: 1.553 eV

atom x y z Fx Fy Fz
O1 1.072 2.677 -0.655 -0.325 0.232 -0.361
C2 0.960 1.625 -0.078 -0.003 -0.419 0.270
O3 1.559 1.389 1.102 -0.018 0.138 -0.145
C4 1.307 0.028 1.511 0.002 -0.048 0.007
C5 0.041 -0.403 0.775 -0.075 0.035 -0.008
Si6 -0.097 -2.263 0.560 -0.043 -0.035 -0.037
C7 0.161 0.419 -0.518 0.113 0.362 -0.112
B8 -1.164 0.813 -1.296 -0.884 -3.414 1.192
O9 -1.521 1.830 -1.984 5.328 7.428 -0.775
O10 -2.173 -0.098 -1.314 -0.327 -1.940 0.864
H11 1.211 0.027 2.592 -0.002 0.005 -0.020
H12 2.178 -0.567 1.224 0.004 0.012 0.008
H13 -0.827 -0.049 1.338 0.003 -0.002 -0.008
H14 -1.429 -2.657 0.080 0.009 0.002 0.008
H15 0.938 -2.685 -0.407 0.008 0.010 0.005
H16 0.177 -2.913 1.859 0.006 0.012 0.006
H17 0.808 -0.104 -1.237 -0.022 0.022 -0.014
H18 -0.508 2.551 -1.779 -3.973 -2.420 -0.955
H19 -2.927 0.216 -1.819 0.198 0.020 0.072